Computed conformers (gas phase, atoms numbered as in the SMILES, hydrogens last, ±0.4 kJ/mol)

CC(=O)C[C@@H]1N[C@@H]1c1cccs1

conformer  shape                                                   relative energy (kJ/mol)
1          C1-C2-C4-C5 -159°; C2-C4-C5-N6 146°; N6-C7-C8-C9 -162°  0.0
2          C1-C2-C4-C5 -158°; C2-C4-C5-N6 152°; N6-C7-C8-C9 13°    1.5
3          C1-C2-C4-C5 167°; C2-C4-C5-N6 -87°; N6-C7-C8-C9 11°     3.1
4          C1-C2-C4-C5 92°; C2-C4-C5-N6 -76°; N6-C7-C8-C9 10°      3.9

CN(CS)C(=O)CS(C)(=O)=O

conformer  shape                                                                                      relative energy (kJ/mol)
1          C1-N2-C3-S4 -81°; N2-C3-S4-H17 -73°; C1-N2-C5-O6 162°; N2-C5-C7-S8 95°; C5-C7-S8-C9 62°    0.0
2          C1-N2-C3-S4 59°; N2-C3-S4-H17 74°; C1-N2-C5-O6 0°; N2-C5-C7-S8 101°; C5-C7-S8-C9 63°       0.6
3          C1-N2-C3-S4 -78°; N2-C3-S4-H17 -71°; C1-N2-C5-O6 -5°; N2-C5-C7-S8 93°; C5-C7-S8-C9 61°     4.2
4          C1-N2-C3-S4 93°; N2-C3-S4-H17 -64°; C1-N2-C5-O6 6°; N2-C5-C7-S8 -92°; C5-C7-S8-C9 -60°     4.4
5          C1-N2-C3-S4 81°; N2-C3-S4-H17 -77°; C1-N2-C5-O6 -167°; N2-C5-C7-S8 -90°; C5-C7-S8-C9 -58°  4.5

CCOc1cc(Cl)cc(C(N)=O)c1

conformer  shape                                                                         relative energy (kJ/mol)
1          C1-C2-O3-C4 179°; C2-O3-C4-C5 -179°; C8-C9-C10-N11 -19°; C9-C10-N11-H21 -20°  0.0
2          C1-C2-O3-C4 -180°; C2-O3-C4-C5 -1°; C8-C9-C10-N11 -162°; C9-C10-N11-H21 21°   2.9
3          C1-C2-O3-C4 179°; C2-O3-C4-C5 2°; C8-C9-C10-N11 21°; C9-C10-N11-H21 172°      3.0
4          C1-C2-O3-C4 79°; C2-O3-C4-C5 -179°; C8-C9-C10-N11 18°; C9-C10-N11-H21 173°    4.5
5          C1-C2-O3-C4 179°; C2-O3-C4-C5 -178°; C8-C9-C10-N11 -157°; C9-C10-N11-H21 24°  4.7

FC(F)(F)/N=C/C=C/Cl

conformer  shape                               relative energy (kJ/mol)
1          F1-C2-N5-C6 59°; N5-C6-C7-C8 -180°  0.0
2          F1-C2-N5-C6 60°; N5-C6-C7-C8 -1°    8.5

FC(F)(F)/N=C/C=C\Cl

conformer  shape                                relative energy (kJ/mol)
1          F1-C2-N5-C6 -179°; N5-C6-C7-C8 180°  0.0
2          F1-C2-N5-C6 -127°; N5-C6-C7-C8 -11°  14.3

C=C(C)CC(=O)C[S@@](C)=O

conformer  shape                                                                     relative energy (kJ/mol)
1          C1-C2-C4-C5 113°; C2-C4-C5-O6 124°; C4-C5-C7-S8 -80°; C5-C7-S8-C9 -59°    0.0
2          C1-C2-C4-C5 114°; C2-C4-C5-O6 -6°; C4-C5-C7-S8 -87°; C5-C7-S8-C9 -64°     1.9
3          C1-C2-C4-C5 115°; C2-C4-C5-O6 -6°; C4-C5-C7-S8 -84°; C5-C7-S8-C9 -60°     1.9
4          C1-C2-C4-C5 -110°; C2-C4-C5-O6 -1°; C4-C5-C7-S8 -82°; C5-C7-S8-C9 -56°    2.2
5          C1-C2-C4-C5 -108°; C2-C4-C5-O6 -108°; C4-C5-C7-S8 82°; C5-C7-S8-C9 -179°  6.3